**Proton affinities (calculated, isolated molecules, 298.15 K, machine-learned potential, ±2 kJ/mol)**

NC1CCCC(O)O1:

ion formed: atom | proton affinity (kJ/mol)
[NH3+]C1CCCC(O)O1: N | 913

NC1CCCCO1:

[NH3+]C1CCCCO1: N | 911

NCC1CCCC(F)O1:

[NH3+]CC1CCCC(F)O1: N | 935

NCC1CCCC(N)O1:

NC1CCCC(C[NH3+])O1: N | 947
NCC1CCCC([NH3+])O1: N | 914

NCC1CCCC(O)O1:

[NH3+]CC1CCCC(O)O1: N | 942

NCC1CCCC(S)O1:

[NH3+]CC1CCCC(S)O1: N | 942
NCC1CCCC([SH2+])O1: S | 813

NCC1CCCCO1:

[NH3+]CC1CCCCO1: N | 946

O=C(O)C1CCCCO1:

OC(=[OH+])C1CCCCO1: O | 841
O=C(O)C1CCCC[OH+]1: O | 827
O=C([OH2+])C1CCCCO1: O | 759

O=CC1CCCC(F)O1:

[OH+]=CC1CCCC(F)O1: O | 810
O=CC1CCCC(F)[OH+]1: O | 792

O=CC1CCCC(S)O1:

O=CC1CCCC(S)[OH+]1: O | 823
[OH+]=CC1CCCC(S)O1: O | 819
O=CC1CCCC([SH2+])O1: S | 790

O=CC1CCCCO1:

[OH+]=CC1CCCCO1: O | 829
O=CC1CCCC[OH+]1: O | 828

O=[N+]([O-])C1CCCCO1:

O=[N+]([O-])C1CCCC[OH+]1: O | 775